Calculated vibrations of C[C@H]1C[C@H]2CC[C@](CN)(OC(F)(F)F)C[C@H]2[C@@H]1S(C)(=O)=O, C13H22F3NO3S (gas phase, harmonic):

Frequencies (harmonic, cm-1): 25, 29, 45, 59, 90, 110, 122, 138, 167, 179, 188, 195, 206, 216, 228, 240, 258, 278, 296, 325, 345, 354, 367, 390, 411, 436, 454, 467, 494, 509, 537, 552, 566, 598, 631, 639, 674, 700, 766, 767, 789, 816, 839, 863, 885, 894, 919, 942, 946, 957, 970, 977, 982, 1000, 1020, 1047, 1058, 1083, 1092, 1096, 1119, 1146, 1147, 1162, 1165, 1171, 1184, 1198, 1210, 1233, 1242, 1250, 1266, 1275, 1289, 1296, 1310, 1335, 1350, 1352, 1354, 1365, 1366, 1367, 1380, 1385, 1402, 1410, 1413, 1416, 1435, 1463, 1463, 1485, 1494, 1499, 1501, 1506, 1511, 1516, 1668, 3003, 3022, 3026, 3037, 3040, 3043, 3046, 3051, 3052, 3061, 3079, 3079, 3092, 3094, 3098, 3103, 3124, 3124, 3166, 3173, 3530, 3613
Zero-point energy: 939 kJ/mol
Entropy at 298.15 K (vibrations below 60 cm^-1 counted as 60): 617.8 J/(mol K)
Rotational constants (GHz): 0.464, 0.198, 0.163